Calculated proton affinities (gas phase, 298.15 K, ±2 kJ/mol)

NCN1CC(C(N)=O)CC1=O

| ion formed | atom | proton affinity (kJ/mol) |
| --- | --- | --- |
| NC(=O)C1CC(=O)N(C[NH3+])C1 | N | 971.4 |
| NCN1CC(C(N)=O)CC1=[OH+] | O | 944.0 |

NCN1CC(C2CC2)CC1=O

| ion formed | atom | proton affinity (kJ/mol) |
| --- | --- | --- |
| NCN1CC(C2CC2)CC1=[OH+] | O | 946.4 |
| [NH3+]CN1CC(C2CC2)CC1=O | N | 936.1 |

NCN1CC(Cc2ccccc2)CC1=O

| ion formed | atom | proton affinity (kJ/mol) |
| --- | --- | --- |
| [NH3+]CN1CC(Cc2ccccc2)CC1=O | N | 970.8 |
| NCN1CC(Cc2ccccc2)CC1=[OH+] | O | 965.3 |

NCN1CC(Cl)CC1=O

| ion formed | atom | proton affinity (kJ/mol) |
| --- | --- | --- |
| [NH3+]CN1CC(Cl)CC1=O | N | 919.6 |
| NCN1CC(Cl)CC1=[OH+] | O | 914.3 |

NCN1CCCC1=O

| ion formed | atom | proton affinity (kJ/mol) |
| --- | --- | --- |
| NCN1CCCC1=[OH+] | O | 939.3 |
| [NH3+]CN1CCCC1=O | N | 930.5 |

NN1CC(C(=O)O)CC1=O

| ion formed | atom | proton affinity (kJ/mol) |
| --- | --- | --- |
| NN1CC(C(=O)O)CC1=[OH+] | O | 900.9 |
| [NH3+]N1CC(C(=O)O)CC1=O | N | 880.6 |

NN1CC(C(F)(F)F)CC1=O

| ion formed | atom | proton affinity (kJ/mol) |
| --- | --- | --- |
| NN1CC(C(F)(F)F)CC1=[OH+] | O | 885.4 |
| [NH3+]N1CC(C(F)(F)F)CC1=O | N | 842.4 |

NN1CC(Cc2ccccc2)CC1=O

| ion formed | atom | proton affinity (kJ/mol) |
| --- | --- | --- |
| NN1CC(Cc2ccccc2)CC1=[OH+] | O | 935.2 |
| [NH3+]N1CC(Cc2ccccc2)CC1=O | N | 905.6 |

NN1CC(Cl)CC1=O

| ion formed | atom | proton affinity (kJ/mol) |
| --- | --- | --- |
| NN1CC(Cl)CC1=[OH+] | O | 891.4 |
| [NH3+]N1CC(Cl)CC1=O | N | 848.7 |

NN1CC(O)CC1=O

| ion formed | atom | proton affinity (kJ/mol) |
| --- | --- | --- |
| NN1CC(O)CC1=[OH+] | O | 909.1 |
| [NH3+]N1CC(O)CC1=O | N | 866.9 |
| NN1CC([OH2+])CC1=O | O | 761.2 |

NN1CC(S)CC1=O

| ion formed | atom | proton affinity (kJ/mol) |
| --- | --- | --- |
| NN1CC(S)CC1=[OH+] | O | 895.3 |
| [NH3+]N1CC(S)CC1=O | N | 857.2 |
| NN1CC([SH2+])CC1=O | S | 774.5 |

NN1CC([N+](=O)[O-])CC1=O

| ion formed | atom | proton affinity (kJ/mol) |
| --- | --- | --- |
| NN1CC([N+](=O)[O-])CC1=[OH+] | O | 872.7 |
| [NH3+]N1CC([N+](=O)[O-])CC1=O | N | 847.7 |